## Electron affinities of radicals (calculated, isolated molecules, 298.15 K, from a machine-learned potential, ±2 kJ/mol)

radical,anion,electron affinity (kJ/mol)
[CH2]C(=O)NN1CCC(C(C)C)C1,[CH2-]C(=O)NN1CCC(C(C)C)C1,156.3
CC(=O)[N]N1CCC(C(C)C)C1,CC(=O)[N-]N1CCC(C(C)C)C1,162.6